# Enthalpies of isomers (computed, gas phase, 298.15 K)

## C8H15NO3 (±0.9 kJ/mol)

isomer                           relative enthalpy (kJ/mol)
CC(=O)O[C@@H]1CO[C@H](N(C)C)C1   0
CC(=O)O[C@@H]1CO[C@@H](N(C)C)C1  0

## CH4BClO3 (±1.2 kJ/mol)

isomer            relative enthalpy (kJ/mol)
OB(O)OCCl         0
OB(O)[C@@H](O)Cl  109

## C12H12O (±1 kJ/mol)

isomer                 relative enthalpy (kJ/mol)
C#C/C=C\Cc1ccc(OC)cc1  0
C#C/C=C/Cc1ccc(OC)cc1  1

## C9H7BrF3N (±3 kJ/mol)

isomer                              relative enthalpy (kJ/mol)
N=C(CBr)c1ccc(C(F)(F)F)cc1          0
FC(F)(F)c1ccc(/C=N/CBr)cc1          24
FC(F)(F)c1ccc([C@@H]2N[C@H]2Br)cc1  76